# Geometry and vibrations, calculated (isolated molecules, Å, at the energy minimum)

## N[C@@H]1C[C@@H](F)[C@@H]2[C@H]1NC[C@H]2/N=C/c1cccnn1, C12H16FN5

34
N[C@@H]1C[C@@H](F)[C@@H]2[C@H]1NC[C@H]2/N=C/c1cccnn1
H 2.326 -0.844 1.616
H 4.857 0.986 1.523
C -3.793 -3.291 -1.765
C -2.056 -0.586 0.137
H 3.314 2.784 0.831
C 1.244 0.242 0.078
N 1.229 2.504 -0.638
C 3.084 1.715 0.804
H -1.981 -2.152 -2.097
H 2.844 1.171 2.920
H 1.606 3.176 -1.290
F 0.520 -0.357 2.312
H -3.748 -3.900 -2.657
H -2.261 -0.127 1.106
C -3.008 -1.628 -0.286
H 4.823 1.107 -0.097
H 2.746 1.129 -1.266
C 1.627 -0.016 1.539
H -0.557 1.193 0.836
C -0.191 0.770 -0.104
C 2.160 1.404 -0.381
H -5.636 -4.154 -1.024
C -4.845 -3.436 -0.858
N 4.267 0.858 0.711
N -4.035 -1.813 0.545
C 2.257 1.285 2.009
N -1.071 -0.266 -0.600
N -4.963 -2.724 0.257
H 0.075 1.456 -2.120
C -2.837 -2.352 -1.471
C -0.005 1.894 -1.116
H 1.368 -0.649 -0.534
H -0.826 2.608 -1.106
H 1.466 2.014 2.189

Harmonic vibrations (cm^-1): 24, 30, 44, 91, 95, 152, 171, 206, 231, 257, 265, 270, 331, 358, 372, 390, 396, 460, 509, 524, 539, 578, 614, 637, 644, 698, 753, 764, 822, 837, 862, 875, 890, 909, 928, 956, 969, 985, 1001, 1020, 1022, 1029, 1039, 1063, 1072, 1089, 1096, 1106, 1109, 1127, 1145, 1159, 1170, 1187, 1199, 1206, 1224, 1250, 1284, 1291, 1293, 1304, 1331, 1335, 1352, 1360, 1368, 1388, 1395, 1405, 1415, 1433, 1445, 1476, 1490, 1524, 1599, 1628, 1656, 1700, 2980, 2995, 3016, 3030, 3065, 3075, 3099, 3100, 3111, 3126, 3192, 3207, 3221, 3501, 3552, 3587
Zero-point energy: 177.4 kcal/mol
Entropy at 298.15 K (vibrations below 60 cm^-1 counted as 60): 518.6 J/(mol K)
Rotational constants (GHz): 1.124, 0.181, 0.171

## N[C@@H]1C[C@@H](F)[C@H]2[C@@H]1NC[C@@H]2/N=C/c1cccnn1, C12H16FN5

34
N[C@@H]1C[C@@H](F)[C@H]2[C@@H]1NC[C@@H]2/N=C/c1cccnn1
C -0.254 -0.589 0.205
C -0.415 0.802 -5.300
H -0.820 0.325 3.094
H 1.037 -0.680 5.333
C -1.273 0.731 -3.104
H 0.782 -2.879 2.229
N 1.059 -1.152 4.439
C 0.147 0.833 3.109
C 0.462 1.343 1.718
H 2.188 0.332 3.546
H -1.211 -0.302 0.660
H -0.351 1.885 1.233
H 0.166 -1.613 4.314
H 0.606 -0.158 -3.648
N 0.396 -2.006 1.899
N -2.521 1.806 -4.718
F 1.538 2.232 1.804
C -0.253 0.395 -4.000
C -1.219 0.357 -1.681
H 0.113 1.635 3.845
C 1.254 -0.200 3.360
H 0.319 0.591 -6.065
H -2.077 0.673 -1.083
H 0.797 -2.417 -0.173
N -0.230 -0.286 -1.208
N -2.365 1.411 -3.455
C 0.003 -2.061 0.497
H -0.881 -2.681 0.357
C 1.373 -0.916 2.008
H 2.395 -1.261 1.829
C -1.578 1.512 -5.607
H -1.773 1.865 -6.610
H 1.682 0.367 0.230
C 0.905 0.105 0.945

Harmonic vibrations (cm^-1): 26, 34, 42, 94, 98, 142, 186, 195, 239, 257, 274, 311, 320, 345, 362, 373, 398, 443, 508, 544, 566, 575, 614, 637, 658, 722, 764, 771, 824, 830, 868, 869, 896, 905, 934, 944, 968, 972, 992, 1017, 1022, 1030, 1037, 1050, 1064, 1089, 1101, 1107, 1112, 1129, 1143, 1171, 1176, 1185, 1205, 1210, 1229, 1252, 1267, 1285, 1291, 1310, 1327, 1339, 1342, 1351, 1365, 1384, 1390, 1407, 1427, 1433, 1444, 1473, 1476, 1523, 1599, 1628, 1645, 1700, 2976, 2987, 3028, 3047, 3058, 3069, 3078, 3098, 3105, 3119, 3193, 3208, 3222, 3498, 3555, 3589
Zero-point energy: 177.4 kcal/mol
Entropy at 298.15 K (vibrations below 60 cm^-1 counted as 60): 517.9 J/(mol K)
Rotational constants (GHz): 1.106, 0.174, 0.163

## N[C@@H]1C[C@@H](F)NC[C@@H]1NO, C5H12FN3O

22
N[C@@H]1C[C@@H](F)NC[C@@H]1NO
N 1.680 0.593 0.267
C -1.226 0.593 0.720
C 0.755 -0.037 -0.666
H -1.218 0.257 -1.384
H -0.077 -1.951 -1.105
H -0.298 -2.532 1.293
H -0.089 2.264 -1.915
H -1.157 2.687 -0.767
O 2.997 0.109 -0.050
C 0.497 -1.488 -0.295
H 1.169 -0.015 -1.682
N -0.320 2.145 -0.936
H -0.607 1.072 1.478
H 1.710 1.577 0.023
C -0.565 0.732 -0.644
C -1.398 -0.865 1.087
H -2.207 1.068 0.715
H -1.813 -0.987 2.084
H 3.299 -0.238 0.791
N -0.188 -1.576 0.990
F -2.394 -1.397 0.213
H 1.448 -2.011 -0.215

Harmonic vibrations (cm^-1): 80, 120, 150, 208, 222, 255, 310, 333, 343, 385, 425, 456, 518, 593, 637, 682, 785, 821, 874, 888, 904, 934, 959, 1002, 1033, 1060, 1076, 1128, 1136, 1143, 1217, 1229, 1244, 1287, 1323, 1341, 1357, 1362, 1373, 1395, 1430, 1437, 1451, 1480, 1488, 1517, 1524, 1656, 2981, 3003, 3011, 3060, 3105, 3107, 3119, 3494, 3496, 3577, 3582, 3842
Zero-point energy: 120.0 kcal/mol
Entropy at 298.15 K (vibrations below 60 cm^-1 counted as 60): 402.1 J/(mol K)
Rotational constants (GHz): 1.918, 1.092, 0.812